## Computed reaction thermochemistry (gas phase, 298.15 K, machine-learned potential, ±3 kJ/mol)

| reaction | type | heat of reaction (kJ/mol) |
| --- | --- | --- |
| COC(=O)CS(=O)(=O)NCc1ccccc1 + chlorine, ClCl → COC(=O)CS(=O)(=O)NCc1cccc(Cl)c1 + hydrogen chloride, Cl | chlorination of the aromatic ring | -124 |
| COC(=O)CS(=O)(=O)NCc1ccccc1 + methane, C → methyl acetate, COC(C)=O + CS(=O)(=O)NCc1ccccc1 | exchange of groups with methane | 5 |
| COC(=O)CS(=O)(=O)NCc1ccccc1 + chlorine, ClCl → COC(=O)CS(=O)(=O)NCc1ccc(Cl)cc1 + hydrogen chloride, Cl | chlorination of the aromatic ring | -115 |
| COC(=O)CS(=O)(=O)NCc1ccccc1 + water, O → methanol, CO + O=C(O)CS(=O)(=O)NCc1ccccc1 | hydrolysis of the C(=O)-O bond | 24 |
| COC(=O)CS(=O)(=O)NCc1ccccc1 + chlorine, ClCl → COC(=O)C(Cl)S(=O)(=O)NCc1ccccc1 + hydrogen chloride, Cl | chlorination of a saturated carbon | -85 |
| COC(=O)CS(=O)(=O)NCc1ccccc1 + nitric acid, O[N+](=O)[O-] → COC(=O)CS(=O)(=O)NCc1ccccc1[N+](=O)[O-] + water, O | nitration of the aromatic ring with nitric acid | -116 |
| COC(=O)CS(=O)(=O)NCc1ccccc1 + nitric acid, O[N+](=O)[O-] → COC(=O)CS(=O)(=O)NCc1ccc([N+](=O)[O-])cc1 + water, O | nitration of the aromatic ring with nitric acid | -124 |
| COC(=O)CS(=O)(=O)NCc1ccccc1 + chlorine, ClCl → O=C(CS(=O)(=O)NCc1ccccc1)OCCl + hydrogen chloride, Cl | chlorination of a saturated carbon | -110 |
| COCNS(=O)(=O)CC(=O)O + methane, C → CCS(=O)(=O)NCOC + formic acid, O=CO | exchange of groups with methane | 25 |
| COCNS(=O)(=O)CC(=O)O + methane, C → acetic acid, CC(=O)O + COCNS(C)(=O)=O | exchange of groups with methane | -1 |
| COCNS(=O)(=O)CC(=O)O → COCNS(C)(=O)=O + carbon dioxide, O=C=O | loss of carbon dioxide | -39 |
| COCNS(=O)(=O)CC(=O)O + methylamine, CN → CNC(=O)CS(=O)(=O)NCOC + water, O | condensation of the acid with methylamine | -42 |
| COCNS(=O)(=O)CC(=O)O + chlorine, ClCl → COCNS(=O)(=O)C(Cl)C(=O)O + hydrogen chloride, Cl | chlorination of a saturated carbon | -78 |
| COCNS(=O)(=O)CC(=O)O + chlorine, ClCl → COC(Cl)NS(=O)(=O)CC(=O)O + hydrogen chloride, Cl | chlorination of a saturated carbon | -125 |
| COCNS(=O)(=O)CC(=O)O + methanol, CO → COCNS(=O)(=O)CC(=O)OC + water, O | esterification with methanol | -18 |
| COCNS(=O)(=O)CC(C)(C)C + chlorine, ClCl → CC(C)(C)CS(=O)(=O)NCOCCl + hydrogen chloride, Cl | chlorination of a saturated carbon | -130 |
| COCNS(=O)(=O)CC(C)(C)C + methane, C → isobutane, CC(C)C + CCS(=O)(=O)NCOC | exchange of groups with methane | 12 |
| COCNS(=O)(=O)CC(C)(C)C + chlorine, ClCl → COC(Cl)NS(=O)(=O)CC(C)(C)C + hydrogen chloride, Cl | chlorination of a saturated carbon | -130 |